## Bond lengths and angles, calculated (isolated molecules, atoms numbered as in the SMILES, hydrogens last)

### N[C@]12CCCC[C@H]1[C@](O)(S(=O)(=O)C1CCCCC1)C2

bond: length (Å)
N1-C2: 1.447
C2-C3: 1.527
C3-C4: 1.524
C4-C5: 1.525
C5-C6: 1.527
C6-C7: 1.521
C7-C8: 1.542
C8-O9: 1.401
C8-S10: 1.807
S10=O11: 1.439
S10=O12: 1.444
S10-C13: 1.790
C13-C14: 1.526
C14-C15: 1.527
C15-C16: 1.524
C16-C17: 1.524
C17-C18: 1.526
C8-C19: 1.547
C7-C2: 1.551
C18-C13: 1.530
C19-C2: 1.560

angle: value (degrees)
N1-C2-C3: 109.2
N1-C2-C7: 113.0
N1-C2-C19: 120.2
C3-C2-C7: 112.3
C3-C2-C19: 112.4
C7-C2-C19: 88.4
C2-C3-C4: 112.0
C3-C4-C5: 109.6
C4-C5-C6: 110.7
C5-C6-C7: 113.5
C6-C7-C8: 122.4
C6-C7-C2: 119.7
C8-C7-C2: 88.5
C7-C8-O9: 113.4

### N[C@]12CCCC[C@@H]1[C@@](O)(S(=O)(=O)C1CCCCC1)C2

bond: length (Å)
N1-C2: 1.477
C2-C3: 1.515
C3-C4: 1.542
C4-C5: 1.541
C5-C6: 1.543
C6-C7: 1.508
C7-C8: 1.550
C8-O9: 1.396
C8-S10: 1.806
S10=O11: 1.441
S10=O12: 1.436
S10-C13: 1.788
C13-C14: 1.526
C14-C15: 1.527
C15-C16: 1.525
C16-C17: 1.525
C17-C18: 1.527
C8-C19: 1.564
C7-C2: 1.536
C18-C13: 1.525
C19-C2: 1.547

angle: value (degrees)
N1-C2-C3: 113.4
N1-C2-C7: 109.8
N1-C2-C19: 105.4
C3-C2-C7: 109.9
C3-C2-C19: 127.5
C7-C2-C19: 87.4
C2-C3-C4: 107.2
C3-C4-C5: 114.6
C4-C5-C6: 115.0
C5-C6-C7: 104.4
C6-C7-C8: 133.3
C6-C7-C2: 113.1
C8-C7-C2: 87.5
C7-C8-O9: 117.0